**Conformers, calculated (gas phase, atoms numbered as in the SMILES, hydrogens last, machine-learned potential, ±0.004 eV)**

NC(=O)[C@H](NC1CNC1)n1ccc(O)n1:

| conformer | shape | relative energy (eV) |
| --- | --- | --- |
| 1 | H16-N1-C2-O3 3°; N1-C2-C4-N5 166°; C2-C4-N5-C6 134°; C4-N5-C6-C7 -50°; C2-C4-N10-C11 95°; hydrogen bond N1-H···N15 2.14 Å; hydrogen bond N5-H···O3 2.07 Å | 0.000 |
| 2 | H16-N1-C2-O3 172°; N1-C2-C4-N5 -144°; C2-C4-N5-C6 -171°; C4-N5-C6-C7 -177°; C2-C4-N10-C11 53° | 0.061 |
| 3 | H16-N1-C2-O3 0°; N1-C2-C4-N5 160°; C2-C4-N5-C6 147°; C4-N5-C6-C7 -177°; C2-C4-N10-C11 87°; hydrogen bond N1-H···N15 2.20 Å; hydrogen bond N5-H···O3 2.11 Å | 0.065 |
| 4 | H16-N1-C2-O3 180°; N1-C2-C4-N5 -20°; C2-C4-N5-C6 167°; C4-N5-C6-C7 178°; C2-C4-N10-C11 -97° | 0.113 |
| 5 | H16-N1-C2-O3 9°; N1-C2-C4-N5 115°; C2-C4-N5-C6 166°; C4-N5-C6-C7 -74°; C2-C4-N10-C11 -124°; hydrogen bond N1-H···N15 2.10 Å | 0.147 |

C=C[C@]12CCC[C@]1(OCC)[C@](C)([C@H](F)[C@@H]1CCOC1)CCN2:

| conformer | shape | relative energy (eV) |
| --- | --- | --- |
| 1 | C1-C2-C3-C4 -115°; C6-C7-O8-C9 -34°; C7-O8-C9-C10 -169°; C7-C11-C13-F14 -159°; C11-C13-C15-C16 -160° | 0.000 |
| 2 | C1-C2-C3-C4 -110°; C6-C7-O8-C9 -35°; C7-O8-C9-C10 -171°; C7-C11-C13-F14 -63°; C11-C13-C15-C16 -177° | 0.049 |
| 3 | C1-C2-C3-C4 -115°; C6-C7-O8-C9 -49°; C7-O8-C9-C10 124°; C7-C11-C13-F14 -160°; C11-C13-C15-C16 -160° | 0.076 |
| 4 | C1-C2-C3-C4 -111°; C6-C7-O8-C9 -36°; C7-O8-C9-C10 -171°; C7-C11-C13-F14 -58°; C11-C13-C15-C16 -79° | 0.083 |
| 5 | C1-C2-C3-C4 -117°; C6-C7-O8-C9 -34°; C7-O8-C9-C10 -167°; C7-C11-C13-F14 61°; C11-C13-C15-C16 -80° | 0.108 |

C=C[C@]12CCC[C@]1(OCC)[C@@](C)([C@H](F)[C@@H]1CCOC1)CCN2:

| conformer | shape | relative energy (eV) |
| --- | --- | --- |
| 1 | C1-C2-C3-C4 12°; C6-C7-O8-C9 -29°; C7-O8-C9-C10 -166°; C7-C11-C13-F14 -60°; C11-C13-C15-C16 -164°; C2 on C3 axial; C4 on C3 equatorial; C6 on C7 equatorial; O8 on C7 axial; C12 on C11 axial; C13 on C11 equatorial | 0.000 |
| 2 | C1-C2-C3-C4 -104°; C6-C7-O8-C9 2°; C7-O8-C9-C10 -97°; C7-C11-C13-F14 -63°; C11-C13-C15-C16 -167°; C2 on C3 axial; C4 on C3 equatorial; C6 on C7 equatorial; O8 on C7 axial; C12 on C11 axial; C13 on C11 equatorial | 0.008 |
| 3 | C1-C2-C3-C4 -126°; C6-C7-O8-C9 -10°; C7-O8-C9-C10 -179°; C7-C11-C13-F14 -50°; C11-C13-C15-C16 -72° | 0.046 |
| 4 | C1-C2-C3-C4 -105°; C6-C7-O8-C9 -30°; C7-O8-C9-C10 -172°; C7-C11-C13-F14 66°; C11-C13-C15-C16 -68°; C2 on C3 axial; C4 on C3 equatorial; C6 on C7 equatorial; O8 on C7 axial; C12 on C11 axial; C13 on C11 equatorial | 0.076 |
| 5 | C1-C2-C3-C4 0°; C6-C7-O8-C9 -24°; C7-O8-C9-C10 -173°; C7-C11-C13-F14 -61°; C11-C13-C15-C16 -82° | 0.108 |

C=C[C@]12CCC[C@@]1(OCC)[C@](C)([C@H](F)[C@H]1CCOC1)CCN2:

| conformer | shape | relative energy (eV) |
| --- | --- | --- |
| 1 | C1-C2-C3-C4 -99°; C6-C7-O8-C9 -46°; C7-O8-C9-C10 160°; C7-C11-C13-F14 -151°; C11-C13-C15-C16 86°; C2 on C3 axial; C4 on C3 equatorial; C6 on C7 axial; O8 on C7 equatorial; C12 on C11 equatorial; C13 on C11 axial | 0.000 |
| 2 | C1-C2-C3-C4 47°; C6-C7-O8-C9 26°; C7-O8-C9-C10 178°; C7-C11-C13-F14 -153°; C11-C13-C15-C16 91°; C2 on C3 axial; C4 on C3 equatorial; C6 on C7 axial; O8 on C7 equatorial; C12 on C11 equatorial; C13 on C11 axial | 0.111 |
| 3 | C1-C2-C3-C4 3°; C6-C7-O8-C9 -15°; C7-O8-C9-C10 -178°; C7-C11-C13-F14 -179°; C11-C13-C15-C16 75°; C2 on C3 equatorial; C4 on C3 axial; C6 on C7 equatorial; O8 on C7 axial; C12 on C11 axial; C13 on C11 equatorial | 0.142 |
| 4 | C1-C2-C3-C4 13°; C6-C7-O8-C9 -48°; C7-O8-C9-C10 161°; C7-C11-C13-F14 -113°; C11-C13-C15-C16 172°; C2 on C3 axial; C4 on C3 equatorial; C6 on C7 axial; O8 on C7 equatorial; C12 on C11 equatorial; C13 on C11 axial | 0.189 |
| 5 | C1-C2-C3-C4 -140°; C6-C7-O8-C9 -9°; C7-O8-C9-C10 -179°; C7-C11-C13-F14 42°; C11-C13-C15-C16 162°; C2 on C3 equatorial; C4 on C3 axial; C6 on C7 equatorial; O8 on C7 axial; C12 on C11 axial; C13 on C11 equatorial | 0.253 |

N#CC/C=C\C(=O)Cc1ccc([N+](=O)[O-])cc1:

| conformer | shape | relative energy (eV) |
| --- | --- | --- |
| 1 | C2-C3-C4-C5 176°; C4-C5-C6-O7 4°; C5-C6-C8-C9 -70°; C6-C8-C9-C10 -66°; C11-C12-N13-O14 -1° | 0.000 |
| 2 | C2-C3-C4-C5 168°; C4-C5-C6-O7 8°; C5-C6-C8-C9 -74°; C6-C8-C9-C10 116°; C11-C12-N13-O14 0° | 0.001 |
| 3 | C2-C3-C4-C5 -174°; C4-C5-C6-O7 -1°; C5-C6-C8-C9 -66°; C6-C8-C9-C10 -66°; C11-C12-N13-O14 0° | 0.002 |
| 4 | C2-C3-C4-C5 -175°; C4-C5-C6-O7 -4°; C5-C6-C8-C9 -176°; C6-C8-C9-C10 -88°; C11-C12-N13-O14 179° | 0.019 |
| 5 | C2-C3-C4-C5 150°; C4-C5-C6-O7 16°; C5-C6-C8-C9 177°; C6-C8-C9-C10 78°; C11-C12-N13-O14 -178° | 0.025 |

C/C=C/C(=O)C[N+](=O)[O-]:

| conformer | shape | relative energy (eV) |
| --- | --- | --- |
| 1 | C2-C3-C4-O5 -6°; C3-C4-C6-N7 -17°; C4-C6-N7-O8 98° | 0.000 |
| 2 | C2-C3-C4-O5 168°; C3-C4-C6-N7 -58°; C4-C6-N7-O8 -52° | 0.006 |
| 3 | C2-C3-C4-O5 -180°; C3-C4-C6-N7 179°; C4-C6-N7-O8 -88° | 0.015 |